Bonds broken and formed (computed, gas phase, 298.15 K, bond dissociation enthalpies in kJ/mol, from a machine-learned potential, ±2 kJ/mol):

COC(=O)C(N)C(=O)NCC#N + C -> COC(=O)C(N)C(C)=O + N#CCN
Broken: C-N in COC(=O)C(N)C(=O)NCC#N 416.2, C-H in C 438.0
Formed: C-C in COC(=O)C(N)C(C)=O 357.1, N-H in N#CCN 429.6
ΔH = 854.2 - 786.7 = 67.5 kJ/mol